Computed positions (Å) and forces (eV/Å, ±0.009), distorted molecules. Atoms in the order of the SMILES, hydrogens last

## CP(C)c1cncs1

Energy above the relaxed shape: 4.862 eV

atom	x (Å)	y (Å)	z (Å)	Fx (eV/Å)	Fy (eV/Å)	Fz (eV/Å)
C1	-2.115	0.422	-0.480	5.384	4.302	2.749
P2	-0.400	1.202	-0.423	-1.089	0.937	-0.559
C3	-0.291	1.619	1.316	-2.019	2.007	1.088
C4	0.648	-0.179	-0.379	3.145	-3.299	-3.458
C5	1.630	-0.484	-1.391	-5.051	-8.860	12.329
N6	2.343	-1.834	-0.966	6.004	10.877	-14.534
C7	1.860	-2.375	-0.111	-7.867	-2.900	9.378
S8	0.482	-1.600	0.602	-1.301	0.347	1.684
H9	-2.685	1.204	-0.345	-3.321	3.993	0.578
H10	-2.216	0.063	-1.325	-1.218	-3.946	-7.824
H11	-2.133	-0.131	0.301	-0.576	-4.284	4.718
H12	0.697	1.972	1.550	0.324	0.208	0.128
H13	-0.647	0.960	2.102	0.264	-0.843	-0.264
H14	-1.036	2.473	1.457	1.167	-0.534	-0.228
H15	2.048	0.018	-2.003	5.015	6.451	-7.922
H16	2.187	-3.260	0.155	1.140	-4.454	2.138

Bond to hydrogen, length, relaxed length, force on H away from its neighbour:
C1–H9 0.977 1.091 5.213
C1–H10 0.924 1.088 8.825
C1–H11 0.957 1.091 6.336
C3–H12 1.075 1.089 0.394
C3–H13 1.086 1.091 0.234
C3–H14 1.142 1.090 -1.189
C5–H15 0.895 1.079 11.376
C7–H16 0.980 1.078 4.982

## C=CC/C=C\OCC(=C)O

Energy above the relaxed shape: 0.898 eV

atom	x (Å)	y (Å)	z (Å)	Fx (eV/Å)	Fy (eV/Å)	Fz (eV/Å)
C1	-2.388	-1.260	-0.215	-1.398	-0.732	2.702
C2	-1.843	-0.784	-1.279	1.844	-0.830	-2.799
C3	-1.705	0.625	-1.675	-0.370	1.670	1.116
C4	-0.274	1.079	-1.779	2.143	0.312	0.839
C5	0.542	1.256	-0.682	-2.061	-0.242	-3.538
O6	-0.046	1.072	0.488	1.959	-0.025	3.193
C7	1.044	0.857	1.548	-5.993	-2.557	1.097
C8	1.552	-0.536	1.371	1.605	-0.268	0.280
C9	2.865	-0.778	1.535	-0.759	1.301	0.149
O10	0.685	-1.564	1.114	-2.060	2.540	-1.010
H11	-2.824	-0.578	0.498	-0.193	0.077	0.238
H12	-2.445	-2.315	0.039	0.119	0.173	-0.247
H13	-1.369	-1.509	-1.956	-0.179	0.318	0.062
H14	-2.172	0.805	-2.634	-0.278	-0.017	-0.172
H15	-2.244	1.248	-0.892	0.536	-0.512	-0.945
H16	0.200	1.240	-2.747	-0.336	-0.029	0.174
H17	1.576	1.567	-0.727	0.032	-0.030	-0.014
H18	1.761	1.580	1.526	1.822	1.925	-0.221
H19	0.366	0.916	2.507	1.580	0.008	-1.607
H20	3.222	-1.757	1.475	0.549	-1.306	-0.085
H21	3.562	0.016	1.802	-0.327	-0.189	-0.176
H22	-0.131	-1.074	0.696	1.763	-1.587	0.961

Bond to hydrogen, length, relaxed length, force on H away from its neighbour:
C1–H11 1.079 1.083 0.284
C1–H12 1.087 1.081 -0.232
C2–H13 1.099 1.085 -0.325
C3–H14 1.082 1.090 0.270
C3–H15 1.137 1.091 -1.186
C4–H16 1.090 1.080 -0.305
C5–H17 1.081 1.084 0.023
C7–H18 1.018 1.092 2.654
C7–H19 1.176 1.089 -2.221
C9–H20 1.044 1.078 1.418
C9–H21 1.090 1.079 -0.390
O10–H22 1.040 0.966 -2.518

## O=[N+]([O-])Oc1ccc(C(F)(F)F)cc1

Energy above the relaxed shape: 0.463 eV

atom	x (Å)	y (Å)	z (Å)	Fx (eV/Å)	Fy (eV/Å)	Fz (eV/Å)
O1	-0.746	-2.899	1.381	-0.793	1.457	2.157
N2	-0.404	-3.443	0.414	0.917	-3.526	-2.199
O3	-0.331	-4.643	0.158	-0.212	1.615	0.400
O4	0.025	-2.677	-0.698	0.623	0.563	-0.274
C5	0.085	-1.301	-0.444	-0.844	-0.310	0.139
C6	-1.040	-0.581	-0.788	0.570	2.136	-0.019
C7	-1.023	0.811	-0.641	2.054	0.138	1.354
C8	0.144	1.450	-0.024	-3.188	-2.089	-1.617
C9	0.090	2.888	0.202	2.140	1.278	2.532
F10	-0.354	3.219	1.476	0.167	-0.582	-1.260
F11	1.342	3.420	0.137	-0.189	-0.270	0.143
F12	-0.613	3.549	-0.640	-1.583	0.739	-1.277
C13	1.195	0.663	0.337	1.202	0.223	0.469
C14	1.178	-0.705	0.133	0.573	-1.216	0.124
H15	-1.882	-1.028	-1.225	-0.879	-0.750	-0.434
H16	-1.858	1.421	-0.913	-0.339	0.115	-0.170
H17	2.078	1.118	0.768	-0.086	-0.039	0.053
H18	1.995	-1.366	0.438	-0.133	0.518	-0.120

Bond to hydrogen, length, relaxed length, force on H away from its neighbour:
C6–H15 1.049 1.080 1.206
C7–H16 1.069 1.080 0.374
C13–H17 1.083 1.080 -0.065
C14–H18 1.094 1.080 -0.446